Computed conformers of C[S@@](=O)[C@@H]1C=C(Cc2ccccc2)C1 (gas phase, atoms numbered as in the SMILES, hydrogens last, ±0.4 kJ/mol)

conformer,shape,ΔE (kJ/mol)
1,C1-S2-C4-C5 176°; C5-C6-C7-C8 -120°; C6-C7-C8-C9 68°,0.00
2,C1-S2-C4-C5 -67°; C5-C6-C7-C8 122°; C6-C7-C8-C9 107°,0.28
3,C1-S2-C4-C5 176°; C5-C6-C7-C8 0°; C6-C7-C8-C9 92°,0.36
4,C1-S2-C4-C5 43°; C5-C6-C7-C8 -111°; C6-C7-C8-C9 -95°,2.09
5,C1-S2-C4-C5 42°; C5-C6-C7-C8 -2°; C6-C7-C8-C9 87°,2.73